# Computed geometry (gas phase, Å, at the energy minimum)

## O=C(O)O[C@@](Cl)([C@@H]1CC[C@@H](F)CO1)[C@H]1C[C@H](Br)C[C@H]1F, C12H16BrClF2O4

36
O=C(O)O[C@@](Cl)([C@@H]1CC[C@@H](F)CO1)[C@H]1C[C@H](Br)C[C@H]1F
H -3.429 -0.858 -1.946
F -1.982 -2.304 -3.676
H 0.015 -0.691 -3.462
C 0.420 0.370 3.743
H -1.892 -0.547 -0.026
C 0.302 -1.024 3.103
C -1.807 0.123 -0.884
F 1.946 1.658 2.463
C -0.342 0.429 -1.162
H -0.275 1.076 -2.039
H 0.074 2.298 2.729
C 0.403 1.144 -0.016
C 0.640 -0.828 1.632
C 2.367 1.383 -1.345
C -2.397 -0.558 -2.119
C 0.595 1.356 2.585
H -0.452 0.612 4.344
O 1.838 1.834 -2.321
H 0.523 -2.257 -2.789
O 1.803 1.075 -0.172
H 0.227 -1.594 0.984
H -2.384 0.129 -2.969
Cl -0.142 2.861 -0.054
C 0.104 0.580 1.365
H -2.350 1.040 -0.657
H -0.984 0.563 1.465
H 4.064 1.358 -2.073
Br -1.538 -1.703 3.261
O 3.669 1.109 -1.231
H 0.899 -1.784 3.593
C -0.095 -1.380 -2.617
H 1.725 -0.822 1.513
H -1.659 -2.541 -1.709
C -1.556 -1.764 -2.470
H 1.298 0.430 4.384
O 0.369 -0.773 -1.423

Rotational constants (GHz): 0.280, 0.203, 0.141

## O=C(O)O[C@@H](c1cnncc1CO)[C@@H]1CO1, C9H10N2O5

26
O=C(O)O[C@@H](c1cnncc1CO)[C@@H]1CO1
O -1.869 1.450 3.038
O 1.330 3.004 -0.361
C 0.071 0.952 0.185
C 1.694 2.108 -1.415
H 1.798 2.562 -2.390
C -0.529 -0.252 -0.492
H 2.442 1.371 -1.147
O -0.336 -0.131 2.580
H -1.910 0.945 3.857
N -2.400 -1.128 -1.740
C -0.965 0.851 2.271
H 2.083 -0.963 0.071
H -2.342 0.786 -1.054
H 0.980 0.698 0.725
H 0.727 -1.626 1.901
C -1.787 -0.142 -1.097
C 1.404 -1.821 0.093
O -0.872 1.513 1.125
N -1.800 -2.318 -1.823
H 1.885 -2.627 -0.459
C 0.092 -1.485 -0.566
O 1.216 -2.296 1.408
C 0.375 2.046 -0.793
C -0.614 -2.481 -1.251
H -0.478 2.458 -1.321
H -0.196 -3.475 -1.343

Rotational constants (GHz): 0.595, 0.451, 0.394

## O=C(O)O[C@@H](c1cnncc1CO)[C@H]1CO1, C9H10N2O5

26
O=C(O)O[C@@H](c1cnncc1CO)[C@H]1CO1
H -0.306 -2.495 2.238
H 1.539 -1.754 0.668
C -0.700 -0.261 -0.313
H 3.688 0.281 -1.653
H 0.902 0.683 0.748
H 1.256 0.573 -2.299
C -0.038 -1.526 1.811
C -2.009 -2.098 0.362
O -0.944 3.855 -0.094
O 0.075 2.019 -0.602
C 1.514 0.311 -1.279
C 0.473 0.683 -0.249
C -0.899 -1.283 0.599
H -0.259 -0.762 2.558
N -2.863 -1.951 -0.645
C -1.628 -0.155 -1.352
O 2.068 -0.995 -1.129
N -2.672 -0.960 -1.515
H 3.198 0.297 0.125
C 2.916 0.148 -0.909
H -1.539 0.631 -2.090
H -1.433 4.281 0.618
H -2.229 -2.926 1.025
O -0.861 2.208 1.447
C -0.603 2.649 0.361
O 1.354 -1.455 1.567

Rotational constants (GHz): 0.597, 0.507, 0.383

## O=C(O)OC[C@@H](CO)c1nn[nH]n1, C5H8N4O4

21
O=C(O)OC[C@@H](CO)c1nn[nH]n1
N -0.372 0.283 -2.291
N 0.065 2.260 -1.367
C 0.232 0.945 -1.275
H 0.340 1.711 1.311
H 1.997 0.690 -0.144
N -0.656 2.346 -2.471
H -2.699 -2.013 2.239
H 0.926 0.171 1.988
H 1.588 -1.399 -1.356
O 1.884 -1.838 0.598
C -1.251 -0.945 1.818
C 1.100 -1.226 -0.400
O -0.437 -1.713 2.275
O -2.566 -1.155 1.822
C 0.983 0.282 -0.167
H 0.106 -1.675 -0.465
H -0.973 3.222 -2.849
H 1.307 -1.995 1.353
O -1.011 0.222 1.246
C 0.369 0.634 1.179
N -0.933 1.195 -3.045

Rotational constants (GHz): 1.309, 0.546, 0.462